# Reaction energies, calculated (gas phase, 298.15 K, ±0.04 eV)

reaction: heat of reaction (eV); ΔG (eV); log10 K
C=CCC(=O)Nc1cccc(C=C)c1 + 1,3-butadiene, C=CC=C → C=CCC(=O)Nc1cccc(C2CC=CCC2)c1: -1.631; -0.974; 16.5
C=CCC(=O)Nc1cccc(C=C)c1 + water, O → C=CCC(=O)O + C=Cc1cccc(N)c1: 0.142; 0.052; -0.9